# Conformers (computed, isolated molecules, atoms numbered as in the SMILES, hydrogens last, machine-learned potential, ±0.4 kJ/mol)

## O=Cc1cn[nH]c1S(=O)(=O)NC1CCC1

conformer	shape	ΔE (kJ/mol)
1	O1-C2-C3-C4 168°; N6-C7-S8-O9 118°; C7-S8-N11-C12 67°; S8-N11-C12-C13 171°; hydrogen bond N11-H···O1 2.14 Å	0.0
2	O1-C2-C3-C4 -170°; N6-C7-S8-O9 15°; C7-S8-N11-C12 -64°; S8-N11-C12-C13 -180°; hydrogen bond N11-H···O1 2.12 Å	5.4
3	O1-C2-C3-C4 168°; N6-C7-S8-O9 117°; C7-S8-N11-C12 73°; S8-N11-C12-C13 -87°; hydrogen bond N11-H···O1 2.12 Å	10.2
4	O1-C2-C3-C4 -167°; N6-C7-S8-O9 13°; C7-S8-N11-C12 -74°; S8-N11-C12-C13 -179°; hydrogen bond N11-H···O1 2.12 Å	10.2
5	O1-C2-C3-C4 2°; N6-C7-S8-O9 -1°; C7-S8-N11-C12 81°; S8-N11-C12-C13 81°	19.0

## CC(=O)[C@@H]1CC[C@@H]2N[C@@](CCO)([N+](=O)[O-])CC[C@@H]2C1

conformer	shape	ΔE (kJ/mol)
1	C1-C2-C4-C5 49°; N8-C9-C10-C11 -67°; C9-C10-C11-O12 61°; C10-C11-O12-H34 -38°; N8-C9-N13-O14 157°; hydrogen bond O12-H···N8 1.99 Å	0.0
2	C1-C2-C4-C5 -44°; N8-C9-C10-C11 -61°; C9-C10-C11-O12 67°; C10-C11-O12-H34 -53°; N8-C9-N13-O14 165°; hydrogen bond O12-H···N8 2.07 Å	1.3
3	C1-C2-C4-C5 -43°; N8-C9-C10-C11 62°; C9-C10-C11-O12 -66°; C10-C11-O12-H34 -68°; N8-C9-N13-O14 171°; hydrogen bond N8-H···O12 2.12 Å	5.5
4	C1-C2-C4-C5 -43°; N8-C9-C10-C11 -37°; C9-C10-C11-O12 -49°; C10-C11-O12-H34 69°; N8-C9-N13-O14 163°	9.5
5	C1-C2-C4-C5 -69°; N8-C9-C10-C11 46°; C9-C10-C11-O12 -78°; C10-C11-O12-H34 173°; N8-C9-N13-O14 -179°; hydrogen bond N8-H···O12 2.07 Å	20.2